## Bond dissociation enthalpies of CNCc1cnc(Br)o1 (calculated, isolated molecules, 298.15 K, from a machine-learned potential, ±2 kJ/mol)

| bond | radicals formed | bond dissociation enthalpy (kJ/mol) |
| --- | --- | --- |
| C-H | CNCc1[c]nc(Br)o1 + [H] (hydrogen atom) | 500 |
| C-C | [CH2]NC + Brc1nc[c]o1 | 445 |
| N-H | C[N]Cc1cnc(Br)o1 + [H] (hydrogen atom) | 401 |
| C-H | [CH2]NCc1cnc(Br)o1 + [H] (hydrogen atom) | 391 |
| C-Br | CNCc1cn[c]o1 + [Br] (bromine atom) | 352 |
| C-N | [CH3] (methyl radical) + [NH]Cc1cnc(Br)o1 | 349 |
| C-H | CN[CH]c1cnc(Br)o1 + [H] (hydrogen atom) | 332 |
| C-N | C[NH] + [CH2]c1cnc(Br)o1 | 285 |